**Effects of one substituent, calculated (gas phase, 298.15 K, ±0.03 eV)**

**Addition of bromine to the C=C bond with BrBr**

substituent: molecule; product; reaction enthalpy (eV)
H: C=COC(C)=O; CC(=O)OC(Br)CBr; -1.191
amino: C=COC(=O)CN; NCC(=O)OC(Br)CBr; -1.188
carboxymethyl: C=COC(=O)CCC(=O)O; O=C(O)CCC(=O)OC(Br)CBr; -1.183
methoxycarbonyl: C=COC(=O)CC(=O)OC; COC(=O)CC(=O)OC(Br)CBr; -1.178
cyanomethyl: C=COC(=O)CCC#N; N#CCCC(=O)OC(Br)CBr; -1.174
cyano: C=COC(=O)CC#N; N#CCC(=O)OC(Br)CBr; -1.164
nitro: C=COC(=O)C[N+](=O)[O-]; O=C(C[N+](=O)[O-])OC(Br)CBr; -1.153
carbamoyl: C=COC(=O)CC(N)=O; NC(=O)CC(=O)OC(Br)CBr; -1.075

**Deprotonation enthalpy**

substituent: molecule; product; deprotonation enthalpy (eV)
trifluoromethoxy: O=C(COC(F)(F)F)OC(=O)CC(F)F; O=C([CH-]C(F)F)OC(=O)COC(F)(F)F; 14.476
hydroxymethyl: O=C(CCO)OC(=O)CC(F)F; O=C([CH-]C(F)F)OC(=O)CCO; 14.579
propynyl: CC#CCC(=O)OC(=O)CC(F)F; CC#CCC(=O)OC(=O)[CH-]C(F)F; 14.613
H: CC(=O)OC(=O)CC(F)F; CC(=O)OC(=O)[CH-]C(F)F; 14.640
tert-butyl: CC(C)(C)CC(=O)OC(=O)CC(F)F; CC(C)(C)CC(=O)OC(=O)[CH-]C(F)F; 14.656
4-methylphenyl: Cc1ccc(CC(=O)OC(=O)CC(F)F)cc1; Cc1ccc(CC(=O)OC(=O)[CH-]C(F)F)cc1; 14.663

**Proton affinity**

substituent: molecule; product; proton affinity (eV)
cyanomethyl: CC#CCC(=S)OCCC#N; CC#CCC(=[SH+])OCCC#N; 8.829
chloro: CC#CCC(=S)OCCl; CC#CCC(=[SH+])OCCl; 8.856
mercapto: CC#CCC(=S)OCS; CC#CCC(=[SH+])OCS; 9.004
ethynyl: C#CCOC(=S)CC#CC; C#CCOC(=[SH+])CC#CC; 9.054
H: CC#CCC(=S)OC; CC#CCC(=[SH+])OC; 9.056
dimethylphosphino: CC#CCC(=S)OCP(C)C; CC#CCC(=[SH+])OCP(C)C; 9.156